**Bonds broken and formed (computed, isolated molecules, 298.15 K, bond dissociation enthalpies in kcal/mol, ±0.5 kcal/mol)**

CCO[SiH2]CCl + hydrogen bromide (Br) -> ClCBr + CCO[SiH3]
Broken: C-Si in CCO[SiH2]CCl 86.7, Br-H in hydrogen bromide (Br) 87.2
Formed: C-Br in ClCBr 64.6, Si-H in CCO[SiH3] 92.7
ΔH = 173.9 - 157.3 = 16.6 kcal/mol

COC(=O)[SiH2]OCCc1ccccc1 + hydrogen chloride (Cl) -> COC(=O)[SiH2]OCCc1cccc(Cl)c1 + hydrogen ([H][H])
Broken: C-H in COC(=O)[SiH2]OCCc1ccccc1 112.5, Cl-H in hydrogen chloride (Cl) 103.0
Formed: C-Cl in COC(=O)[SiH2]OCCc1cccc(Cl)c1 97.6, H-H in hydrogen ([H][H]) 104.1
ΔH = 215.5 - 201.7 = 13.8 kcal/mol

COCCO[SiH2]C1CO1 + ammonia (N) -> COCN + CO[SiH2]C1CO1
Broken: C-C in COCCO[SiH2]C1CO1 85.0, N-H in ammonia (N) 107.2
Formed: C-N in COCN 87.9, C-H in CO[SiH2]C1CO1 97.0
ΔH = 192.2 - 184.9 = 7.3 kcal/mol

COCCO[SiH3] + hydrogen chloride (Cl) -> COCCO[SiH2]Cl + hydrogen ([H][H])
Broken: Si-H in COCCO[SiH3] 92.6, Cl-H in hydrogen chloride (Cl) 103.0
Formed: Si-Cl in COCCO[SiH2]Cl 115.8, H-H in hydrogen ([H][H]) 104.1
ΔH = 195.6 - 219.9 = -24.3 kcal/mol